Tautomeric equilibria, computed (isolated molecules, 298.15 K, machine-learned potential, ±1.2 kJ/mol)

tautomer A: tautomer B, ΔH (A to B) (kJ/mol), ΔG (A to B) (kJ/mol)
OC1=C([SiH3])CN1: O=C1NCC1[SiH3], -111, -113
OC1=NCC1[SiH3]: O=C1NCC1[SiH3], -67, -69